Calculated positions (Å), a relaxed molecule. Atoms in the order of the SMILES, hydrogens last

12
C4H5N3
N -3.31 -0.23 1.19
C -2.36 0.39 0.97
C -1.18 1.15 0.69
C -0.04 0.59 0.25
C 0.12 -0.84 0.05
N 1.13 -1.42 -0.50
N 2.15 -0.64 -0.98
H -1.25 2.22 0.87
H 0.80 1.24 0.08
H -0.65 -1.50 0.41
H 2.72 -1.19 -1.60
H 1.87 0.23 -1.41

Bonds of each atom but hydrogen, with their lengths:
N1: C2 1.16
C2: N1 1.16, C3 1.43
C3: C2 1.43, C4 1.34, H8 1.09
C4: C3 1.34, C5 1.45, H9 1.08
C5: C4 1.45, N6 1.29, H10 1.08
N6: C5 1.29, N7 1.37
N7: N6 1.37, H11 1.01, H12 1.01

Double bonds: C3=C4, C5=N6
Triple bond: N1#C2

SMILES: N#C/C=C\C=N/N